Reaction enthalpies from bond strengths (computed, gas phase, 298.15 K, bond dissociation enthalpies in kcal/mol, ±0.4 kcal/mol)

FCC=NCS + CCl (chloromethane) → CS (methanethiol) + FCC=NCCl
Broken: S-C in FCC=NCS 62.0, C-Cl in CCl (chloromethane) 83.6
Formed: S-C in CS (methanethiol) 74.4, C-Cl in FCC=NCCl 70.7
ΔH = 145.6 - 145.1 = 0.5 kcal/mol

N#CC=NCO + [H][H] (hydrogen) → CO (methanol) + N#CC=N
Broken: C-N in N#CC=NCO 79.0, H-H in [H][H] (hydrogen) 104.1
Formed: C-H in CO (methanol) 96.0, N-H in N#CC=N 93.4
ΔH = 183.1 - 189.4 = -6.3 kcal/mol